**Conformers, calculated (gas phase, atoms numbered as in the SMILES, hydrogens last, ±0.4 kJ/mol)**

CC(=O)N[C@H]1CC[C@H]1[S@@](C)=O:

| conformer | shape | ΔE (kJ/mol) |
| --- | --- | --- |
| 1 | C1-C2-N4-C5 179°; C2-N4-C5-C6 147°; C7-C8-S9-C10 -68° | 0.00 |
| 2 | C1-C2-N4-C5 170°; C2-N4-C5-C6 169°; C7-C8-S9-C10 -71° | 0.17 |
| 3 | C1-C2-N4-C5 175°; C2-N4-C5-C6 160°; C7-C8-S9-C10 -69° | 0.28 |
| 4 | C1-C2-N4-C5 -179°; C2-N4-C5-C6 83°; C7-C8-S9-C10 -64°; hydrogen bond N4-H···O11 2.00 Å | 4.09 |
| 5 | C1-C2-N4-C5 -176°; C2-N4-C5-C6 82°; C7-C8-S9-C10 -65°; hydrogen bond N4-H···O11 2.00 Å | 4.30 |

CC(=O)N[C@H]1CC[C@@H]1[S@](C)=O:

| conformer | shape | ΔE (kJ/mol) |
| --- | --- | --- |
| 1 | C1-C2-N4-C5 178°; C2-N4-C5-C6 -56°; C7-C8-S9-C10 64° | 0.00 |
| 2 | C1-C2-N4-C5 -174°; C2-N4-C5-C6 145°; C7-C8-S9-C10 -173° | 5.88 |
| 3 | C1-C2-N4-C5 -9°; C2-N4-C5-C6 153°; C7-C8-S9-C10 62° | 10.33 |
| 4 | C1-C2-N4-C5 175°; C2-N4-C5-C6 69°; C7-C8-S9-C10 65° | 12.75 |
| 5 | C1-C2-N4-C5 -167°; C2-N4-C5-C6 -57°; C7-C8-S9-C10 -33° | 13.61 |

N#Cc1ccc(C(=O)C(=O)Cl)cc1:

| conformer | shape | ΔE (kJ/mol) |
| --- | --- | --- |
| 1 | C5-C6-C7-O8 -2°; C6-C7-C9-O10 -48° | 0.00 |
| 2 | C5-C6-C7-O8 -180°; C6-C7-C9-O10 0° | 3.81 |

Cc1ccc(/C=C/C(=O)CF)cc1:

| conformer | shape | ΔE (kJ/mol) |
| --- | --- | --- |
| 1 | C4-C5-C6-C7 -179°; C6-C7-C8-O9 0°; C7-C8-C10-F11 3° | 0.00 |
| 2 | C4-C5-C6-C7 -175°; C6-C7-C8-O9 -169°; C7-C8-C10-F11 41° | 6.61 |
| 3 | C4-C5-C6-C7 -177°; C6-C7-C8-O9 0°; C7-C8-C10-F11 179° | 8.17 |
| 4 | C4-C5-C6-C7 -177°; C6-C7-C8-O9 -179°; C7-C8-C10-F11 -180° | 9.89 |

Cc1ccc(/C=C\C(=O)CF)cc1:

| conformer | shape | ΔE (kJ/mol) |
| --- | --- | --- |
| 1 | C4-C5-C6-C7 -179°; C6-C7-C8-O9 -1°; C7-C8-C10-F11 -1° | 0.00 |
| 2 | C4-C5-C6-C7 -141°; C6-C7-C8-O9 -138°; C7-C8-C10-F11 15° | 3.92 |
| 3 | C4-C5-C6-C7 -108°; C6-C7-C8-O9 -170°; C7-C8-C10-F11 170° | 9.32 |

CC(C)(C)COC(=O)/C=C/CF:

| conformer | shape | ΔE (kJ/mol) |
| --- | --- | --- |
| 1 | C1-C2-C5-O6 61°; C2-C5-O6-C7 -180°; C5-O6-C7-O8 0°; O6-C7-C9-C10 180°; C9-C10-C11-F12 0° | 0.00 |
| 2 | C1-C2-C5-O6 -179°; C2-C5-O6-C7 -106°; C5-O6-C7-O8 -1°; O6-C7-C9-C10 179°; C9-C10-C11-F12 -1° | 1.31 |
| 3 | C1-C2-C5-O6 -61°; C2-C5-O6-C7 180°; C5-O6-C7-O8 0°; O6-C7-C9-C10 0°; C9-C10-C11-F12 0° | 3.56 |
| 4 | C1-C2-C5-O6 -180°; C2-C5-O6-C7 -179°; C5-O6-C7-O8 0°; O6-C7-C9-C10 -177°; C9-C10-C11-F12 -127° | 4.82 |
| 5 | C1-C2-C5-O6 -60°; C2-C5-O6-C7 -107°; C5-O6-C7-O8 -1°; O6-C7-C9-C10 179°; C9-C10-C11-F12 128° | 6.00 |